## Computed isomers (gas phase, 298.15 K)

### C11H14N2O (±1 kJ/mol)

| isomer | ΔH relative to the lowest isomer listed (kJ/mol) |
| --- | --- |
| NCC/C=C\c1cccc(C(N)=O)c1 | 0 |
| NCC/C=C/c1cccc(C(N)=O)c1 | 4 |

### C9H17NO (±0.9 kJ/mol)

| isomer | ΔH relative to the lowest isomer listed (kJ/mol) |
| --- | --- |
| C1CNCC[C@@H]2COC[C@H]2C1 | 0 |
| C1CNCC[C@@H]2COC[C@@H]2C1 | 6 |

### C8H9F2N5O (±1.1 kJ/mol)

| isomer | ΔH relative to the lowest isomer listed (kJ/mol) |
| --- | --- |
| CC(C)C(F)(F)c1n[nH]c(/C(C#N)=N\O)n1 | 0 |
| CC(C)C(F)(F)c1n[nH]c(/C(C#N)=N/O)n1 | 3 |

### C11H11N3O (±3 kJ/mol)

| isomer | ΔH relative to the lowest isomer listed (kJ/mol) |
| --- | --- |
| CC(=O)N(C)c1cncc2cccnc12 | 35 |
| CCc1ccccc1Oc1ccnnn1 | 249 |
| c1ccc2nc(COC3CC3)nnc2c1 | 288 |
| NNc1ccc2c(C(N)=O)cccc2c1 | 51 |
| O=C(Nc1ccccc1)Nc1ccc[nH]1 | 0 |
| CN(c1ccccc1)c1ncc(O)cn1 | 88 |

### C16H17F5 (±1.3 kJ/mol)

| isomer | ΔH relative to the lowest isomer listed (kJ/mol) |
| --- | --- |
| CC(C)c1cccc(/C=C\[C@@H]2C[C@@]2(C(F)F)C(F)(F)F)c1 | 3 |
| CC(C)c1cccc(/C=C/[C@@H]2C[C@]2(C(F)F)C(F)(F)F)c1 | 0 |
| CC(C)c1cccc(/C=C\[C@@H]2C[C@]2(C(F)F)C(F)(F)F)c1 | 4 |
| CC(C)c1cccc(/C=C/[C@@H]2C[C@@]2(C(F)F)C(F)(F)F)c1 | 0 |

### C4H10O3S (±0.8 kJ/mol)

| isomer | ΔH relative to the lowest isomer listed (kJ/mol) |
| --- | --- |
| CO[C@@H](O)C[S@](C)=O | 2 |
| CO[C@@H](O)C[S@@](C)=O | 0 |